**Calculated conformers (gas phase, atoms numbered as in the SMILES, hydrogens last, ±0.1 kcal/mol)**

**CN(C)C[C@H](C=O)C(N)=O**

| conformer | shape | relative energy (kcal/mol) |
| --- | --- | --- |
| 1 | C1-N2-C4-C5 65°; N2-C4-C5-C6 -180°; C4-C5-C6-O7 10°; C4-C5-C8-N9 -12°; C5-C8-N9-H21 -174°; hydrogen bond N9-H···N2 1.98 Å | 0.00 |
| 2 | C1-N2-C4-C5 70°; N2-C4-C5-C6 47°; C4-C5-C6-O7 -140°; C4-C5-C8-N9 145°; C5-C8-N9-H21 -11°; hydrogen bond N9-H···O7 1.93 Å | 1.06 |
| 3 | C1-N2-C4-C5 165°; N2-C4-C5-C6 -56°; C4-C5-C6-O7 167°; C4-C5-C8-N9 -177°; C5-C8-N9-H21 -17°; hydrogen bond N9-H···O7 2.23 Å | 1.31 |

**CCOCN(C(=O)Nc1ccccn1)c1nnc(F)s1**

| conformer | shape | relative energy (kcal/mol) |
| --- | --- | --- |
| 1 | C1-C2-O3-C4 93°; C2-O3-C4-N5 -75°; O3-C4-N5-C6 -68°; C4-N5-C6-O7 -168°; N5-C6-N8-C9 -177°; hydrogen bond N8-H···O3 2.06 Å | 0.00 |
| 2 | C1-C2-O3-C4 73°; C2-O3-C4-N5 69°; O3-C4-N5-C6 -110°; C4-N5-C6-O7 6°; N5-C6-N8-C9 -178°; hydrogen bond N8-H···N16 1.89 Å | 1.45 |
| 3 | C1-C2-O3-C4 -82°; C2-O3-C4-N5 156°; O3-C4-N5-C6 71°; C4-N5-C6-O7 169°; N5-C6-N8-C9 175°; hydrogen bond N8-H···O3 2.07 Å | 2.10 |
| 4 | C1-C2-O3-C4 71°; C2-O3-C4-N5 166°; O3-C4-N5-C6 72°; C4-N5-C6-O7 168°; N5-C6-N8-C9 174°; hydrogen bond N8-H···O3 2.06 Å | 2.29 |
| 5 | C1-C2-O3-C4 -179°; C2-O3-C4-N5 177°; O3-C4-N5-C6 99°; C4-N5-C6-O7 0°; N5-C6-N8-C9 178°; hydrogen bond N8-H···N16 1.91 Å | 3.43 |

**COC(=O)c1ccnn1C(=O)[C@]1(Br)CCN1[C@H](C)C(=O)O**

| conformer | shape | relative energy (kcal/mol) |
| --- | --- | --- |
| 1 | C1-O2-C3-O4 0°; O2-C3-C5-C6 37°; N8-N9-C10-O11 -152°; N9-C10-C12-Br13 66°; C15-N16-C17-C18 24°; hydrogen bond O21-H···O11 1.87 Å | 0.00 |
| 2 | C1-O2-C3-O4 1°; O2-C3-C5-C6 -49°; N8-N9-C10-O11 161°; N9-C10-C12-Br13 93°; C15-N16-C17-C18 -14° | 3.09 |
| 3 | C1-O2-C3-O4 0°; O2-C3-C5-C6 -39°; N8-N9-C10-O11 152°; N9-C10-C12-Br13 100°; C15-N16-C17-C18 57° | 3.31 |
| 4 | C1-O2-C3-O4 8°; O2-C3-C5-C6 -105°; N8-N9-C10-O11 -179°; N9-C10-C12-Br13 178°; C15-N16-C17-C18 -60° | 4.88 |
| 5 | C1-O2-C3-O4 1°; O2-C3-C5-C6 30°; N8-N9-C10-O11 -137°; N9-C10-C12-Br13 49°; C15-N16-C17-C18 -167° | 6.78 |

**COC(=O)c1ccnn1C(=O)[C@]1(Br)CCN1[C@@H](C)C(=O)O**

| conformer | shape | relative energy (kcal/mol) |
| --- | --- | --- |
| 1 | C1-O2-C3-O4 -7°; O2-C3-C5-C6 118°; N8-N9-C10-O11 168°; N9-C10-C12-Br13 86°; C15-N16-C17-C18 -71° | 0.00 |
| 2 | C1-O2-C3-O4 6°; O2-C3-C5-C6 -131°; N8-N9-C10-O11 -153°; N9-C10-C12-Br13 63°; C15-N16-C17-C18 168°; hydrogen bond O21-H···N16 2.06 Å | 0.58 |
| 3 | C1-O2-C3-O4 1°; O2-C3-C5-C6 -50°; N8-N9-C10-O11 162°; N9-C10-C12-Br13 89°; C15-N16-C17-C18 -70° | 0.63 |
| 4 | C1-O2-C3-O4 0°; O2-C3-C5-C6 -50°; N8-N9-C10-O11 160°; N9-C10-C12-Br13 86°; C15-N16-C17-C18 178° | 1.71 |
| 5 | C1-O2-C3-O4 1°; O2-C3-C5-C6 -55°; N8-N9-C10-O11 163°; N9-C10-C12-Br13 85°; C15-N16-C17-C18 178° | 2.67 |

**CS(=O)(=O)Cc1ocnc1[C@H](Cl)Oc1cscc1F**

| conformer | shape | relative energy (kcal/mol) |
| --- | --- | --- |
| 1 | C1-S2-C5-C6 -176°; S2-C5-C6-O7 -96°; N9-C10-C11-Cl12 -43°; C10-C11-O13-C14 -156°; C11-O13-C14-C15 -22° | 0.00 |
| 2 | C1-S2-C5-C6 60°; S2-C5-C6-O7 -99°; N9-C10-C11-Cl12 -39°; C10-C11-O13-C14 -156°; C11-O13-C14-C15 -22° | 0.38 |
| 3 | C1-S2-C5-C6 -67°; S2-C5-C6-O7 -79°; N9-C10-C11-Cl12 -71°; C10-C11-O13-C14 -164°; C11-O13-C14-C15 -110° | 1.07 |
| 4 | C1-S2-C5-C6 -65°; S2-C5-C6-O7 -71°; N9-C10-C11-Cl12 -116°; C10-C11-O13-C14 -76°; C11-O13-C14-C15 7° | 1.64 |
| 5 | C1-S2-C5-C6 -150°; S2-C5-C6-O7 -72°; N9-C10-C11-Cl12 -109°; C10-C11-O13-C14 -74°; C11-O13-C14-C15 -3° | 3.07 |

**C=C[C@H](N/C=C/C#N)c1cccs1**

| conformer | shape | relative energy (kcal/mol) |
| --- | --- | --- |
| 1 | C1-C2-C3-N4 118°; C2-C3-N4-C5 165°; C3-N4-C5-C6 -2°; C2-C3-C9-C10 94° | 0.00 |
| 2 | C1-C2-C3-N4 -117°; C2-C3-N4-C5 163°; C3-N4-C5-C6 13°; C2-C3-C9-C10 97° | 0.12 |
| 3 | C1-C2-C3-N4 -131°; C2-C3-N4-C5 75°; C3-N4-C5-C6 -10°; C2-C3-C9-C10 -114° | 0.29 |
| 4 | C1-C2-C3-N4 -117°; C2-C3-N4-C5 -179°; C3-N4-C5-C6 -155°; C2-C3-C9-C10 -106° | 0.99 |
| 5 | C1-C2-C3-N4 134°; C2-C3-N4-C5 -52°; C3-N4-C5-C6 -156°; C2-C3-C9-C10 -101° | 1.57 |